**Conformers of CC(C)(C)[C@@H]1CO[C@H](S(C)(=O)=O)C1 (computed, isolated molecules, atoms numbered as in the SMILES, hydrogens last, from a machine-learned potential, ±0.4 kJ/mol)**

| conformer | shape | relative energy (kJ/mol) |
| --- | --- | --- |
| 1 | C1-C2-C5-C6 179°; O7-C8-S9-C10 56° | 0.00 |
| 2 | C1-C2-C5-C6 61°; O7-C8-S9-C10 -49° | 15.52 |
| 3 | C1-C2-C5-C6 178°; O7-C8-S9-C10 178° | 18.51 |